Conformers (computed, gas phase, atoms numbered as in the SMILES, hydrogens last, machine-learned potential, ±0.4 kJ/mol):

O=[N+]([O-])[C@]12CSC[C@@H](B(O)O)[C@@]1(F)CS2:

{"conformer": "1", "shape": "O1-N2-C4-C5 -86°; C7-C8-B9-O10 171°; C8-B9-O10-H21 1°; C8-B9-O11-H22 -178°", "relative_energy_kj_per_mol": 0.00}
{"conformer": "2", "shape": "O1-N2-C4-C5 -109°; C7-C8-B9-O10 -104°; C8-B9-O10-H21 179°; C8-B9-O11-H22 180°", "relative_energy_kj_per_mol": 19.38}
{"conformer": "3", "shape": "O1-N2-C4-C5 -89°; C7-C8-B9-O10 -62°; C8-B9-O10-H21 1°; C8-B9-O11-H22 -179°", "relative_energy_kj_per_mol": 23.10}

O=[N+]([O-])[C@]12Cc3nnncc3C[C@H]1NCS2:

{"conformer": "1", "shape": "O1-N2-C4-C5 -148°", "relative_energy_kj_per_mol": 0.00}
{"conformer": "2", "shape": "O1-N2-C4-C5 129°; hydrogen bond N14-H···O1 2.24 Å", "relative_energy_kj_per_mol": 0.19}
{"conformer": "3", "shape": "O1-N2-C4-C5 126°", "relative_energy_kj_per_mol": 13.20}
{"conformer": "4", "shape": "O1-N2-C4-C5 -12°", "relative_energy_kj_per_mol": 16.87}
{"conformer": "5", "shape": "O1-N2-C4-C5 -67°", "relative_energy_kj_per_mol": 20.66}

O=[N+]([O-])[C@]12Cc3nnncc3C[C@@H]1NCS2:

{"conformer": "1", "shape": "O1-N2-C4-C5 -2°; hydrogen bond N14-H···O3 2.21 Å", "relative_energy_kj_per_mol": 0.00}
{"conformer": "2", "shape": "O1-N2-C4-C5 -155°", "relative_energy_kj_per_mol": 26.96}

O=[N+]([O-])[C@]12OCN[C@H]1CCC[C@H]2F:

{"conformer": "1", "shape": "O1-N2-C4-O5 -121°", "relative_energy_kj_per_mol": 0.00}
{"conformer": "2", "shape": "O1-N2-C4-O5 10°", "relative_energy_kj_per_mol": 3.21}
{"conformer": "3", "shape": "O1-N2-C4-O5 -146°", "relative_energy_kj_per_mol": 5.01}
{"conformer": "4", "shape": "O1-N2-C4-O5 12°", "relative_energy_kj_per_mol": 17.22}

O=[N+]([O-])[C@]12OCN[C@H]1CCC[C@@H]2F:

{"conformer": "1", "shape": "O1-N2-C4-O5 -64°; N2 on C4 equatorial; O5 on C4 axial; N7 on C8 equatorial; F13 on C12 axial", "relative_energy_kj_per_mol": 0.00}
{"conformer": "2", "shape": "O1-N2-C4-O5 1°", "relative_energy_kj_per_mol": 17.89}
{"conformer": "3", "shape": "O1-N2-C4-O5 -177°", "relative_energy_kj_per_mol": 20.51}
{"conformer": "4", "shape": "O1-N2-C4-O5 -33°; N2 on C4 equatorial; O5 on C4 axial; N7 on C8 equatorial; F13 on C12 axial", "relative_energy_kj_per_mol": 23.40}
{"conformer": "5", "shape": "O1-N2-C4-O5 2°", "relative_energy_kj_per_mol": 33.52}

O=[N+]([O-])[C@]12OCN[C@@H]1CCC[C@@H]2F:

{"conformer": "1", "shape": "O1-N2-C4-O5 24°; N2 on C4 axial; O5 on C4 equatorial; N7 on C8 equatorial; F13 on C12 equatorial", "relative_energy_kj_per_mol": 0.00}
{"conformer": "2", "shape": "O1-N2-C4-O5 -180°; N2 on C4 axial; O5 on C4 equatorial; N7 on C8 equatorial; F13 on C12 equatorial", "relative_energy_kj_per_mol": 18.86}
{"conformer": "3", "shape": "O1-N2-C4-O5 -163°", "relative_energy_kj_per_mol": 20.29}
{"conformer": "4", "shape": "O1-N2-C4-O5 -3°", "relative_energy_kj_per_mol": 39.12}